**Computed tautomeric equilibria (gas phase, 298.15 K, from a machine-learned potential, ±0.4 kcal/mol)**

| tautomer A | tautomer B | ΔH (A to B) (kcal/mol) | ΔG (A to B) (kcal/mol) | B at equilibrium (%) |
| --- | --- | --- | --- | --- |
| CP(C)n1nc(OC(F)(F)F)nc1N | CP(C)n1[nH]c(OC(F)(F)F)nc1=N | 24.1 | 24.5 | <1 |
| CP(C)n1nc(OC(F)(F)F)nc1N | CP(C)n1nc(OC(F)(F)F)[nH]c1=N | 16.0 | 15.7 | <1 |
| ON=Cc1cnsn1 | O=NCc1cnsn1 | 18.6 | 17.9 | <1 |
| ON=Cc1cnsn1 | O=NC=C1C=NSN1 | 33.9 | 33.9 | <1 |
| ON=Cc1cnsn1 | ON=C=C1C=NSN1 | 51.1 | 49.9 | <1 |
| CCCC(C)OC(=O)COC(C)=O | C=C(O)OCC(=O)OC(C)CCC | 27.1 | 28.1 | <1 |
| CCCC(C)OC(=O)COC(C)=O | C=C(O)OC=C(O)OC(C)CCC | 55.8 | 56.6 | <1 |
| CCCC(C)OC(=O)COC(C)=O | CCCC(C)OC(O)=COC(C)=O | 27.6 | 27.1 | <1 |
| O=C(O)CCC(=O)NO | O=C(O)CC=C(O)NO | 21.6 | 21.9 | <1 |
| O=C(O)CCC(=O)NO | ONC(O)=CC=C(O)O | 43.4 | 43.3 | <1 |
| O=C(O)CCC(=O)NO | O=C(O)CCC(O)=NO | 3.8 | 3.0 | <1 |
| O=C(O)CCC(=O)NO | ON=C(O)CC=C(O)O | 27.3 | 27.2 | <1 |